# Conformers of O=C(O)N1C[C@H](O)CC1=O, computed (isolated molecules, atoms numbered as in the SMILES, hydrogens last, ±0.4 kJ/mol)

| conformer | shape | energy above the lowest (kJ/mol) |
| --- | --- | --- |
| 1 | O1-C2-O3-H11 -179°; O1-C2-N4-C5 0°; C5-C6-O7-H15 62°; hydrogen bond O3-H···O10 1.71 Å | 0.0 |
| 2 | O1-C2-O3-H11 -179°; O1-C2-N4-C5 2°; C5-C6-O7-H15 -52°; hydrogen bond O3-H···O10 1.71 Å | 4.2 |
| 3 | O1-C2-O3-H11 179°; O1-C2-N4-C5 -2°; C5-C6-O7-H15 76°; hydrogen bond O3-H···O10 1.71 Å | 4.5 |
| 4 | O1-C2-O3-H11 179°; O1-C2-N4-C5 -1°; C5-C6-O7-H15 -59°; hydrogen bond O3-H···O10 1.71 Å | 7.7 |
| 5 | O1-C2-O3-H11 0°; O1-C2-N4-C5 -1°; C5-C6-O7-H15 62° | 27.5 |